**Bond dissociation enthalpies (computed, gas phase, 298.15 K, from a machine-learned potential, ±2 kJ/mol)**

C=CCO[SiH2]c1cccs1

bond	radicals formed	bond dissociation enthalpy (kJ/mol)
C-C	[CH]=C + [CH2]O[SiH2]c1cccs1	410.0
C-O	[CH2]C=C + [O][SiH2]c1cccs1	342.8
O-Si	C=CC[O] + [SiH2]c1cccs1	479.4
C-Si	C=CCO[SiH2] + [c]1cccs1	464.3
C-H	[CH]=CCO[SiH2]c1cccs1 + [H]	469.5
C-H	C=[C]CO[SiH2]c1cccs1 + [H]	459.1
C-H	C=C[CH]O[SiH2]c1cccs1 + [H]	339.2
Si-H	C=CCO[SiH]c1cccs1 + [H]	392.8
C-H	C=CCO[SiH2]c1[c]ccs1 + [H]	479.3
C-H	C=CCO[SiH2]c1c[c]cs1 + [H]	483.1
C-H	C=CCO[SiH2]c1cc[c]s1 + [H]	490.8

CC(=O)OCCc1cccc(F)c1

bond	radicals formed	bond dissociation enthalpy (kJ/mol)
C-C	[CH3] + O=[C]OCCc1cccc(F)c1	395.6
C-O	C[C]=O + [O]CCc1cccc(F)c1	419.2
C-O	CC([O])=O + [CH2]Cc1cccc(F)c1	375.7
C-C	[CH2]OC(C)=O + [CH2]c1cccc(F)c1	325.5
C-C	[CH2]COC(C)=O + Fc1c[c]ccc1	436.6
C-F	CC(=O)OCCc1c[c]ccc1 + [F]	529.4
C-H	[CH2]C(=O)OCCc1cccc(F)c1 + [H]	412.2
C-H	CC(=O)O[CH]Cc1cccc(F)c1 + [H]	413.5
C-H	CC(=O)OC[CH]c1cccc(F)c1 + [H]	375.0
C-H	CC(=O)OCCc1[c]ccc(F)c1 + [H]	475.7
C-H	CC(=O)OCCc1c[c]cc(F)c1 + [H]	472.8
C-H	CC(=O)OCCc1cc[c]c(F)c1 + [H]	483.1
C-H	CC(=O)OCCc1[c]c(F)ccc1 + [H]	481.8

OCc1ccnc(CO)c1

bond	radicals formed	bond dissociation enthalpy (kJ/mol)
C-O	[OH] + [CH2]c1ccnc(CO)c1	343.2
C-C	[CH2]O + OCc1c[c]ccn1	414.2
C-C	OCc1c[c]ncc1 + [CH2]O	409.5
C-O	[CH2]c1cc(CO)ccn1 + [OH]	354.7
O-H	[O]Cc1ccnc(CO)c1 + [H]	439.4
C-H	O[CH]c1ccnc(CO)c1 + [H]	345.6
C-H	OCc1[c]cnc(CO)c1 + [H]	476.5
C-H	OCc1c[c]nc(CO)c1 + [H]	453.7
C-H	O[CH]c1cc(CO)ccn1 + [H]	333.0
O-H	[O]Cc1cc(CO)ccn1 + [H]	444.9
C-H	OCc1[c]c(CO)ncc1 + [H]	473.6

CCC1CCCC1(N)C#CF

bond	radicals formed	bond dissociation enthalpy (kJ/mol)
C-C	[CH3] + [CH2]C1CCCC1(N)C#CF	372.3
C-C	[CH2]C + NC1(C#CF)[CH]CCC1	366.3
C-N	CCC1CCC[C]1C#CF + [NH2]	308.0
C-C	CCC1CCC[C]1N + [C]#CF	483.3
C-F	[C]#CC1(N)CCCC1CC + [F]	534.0
C-H	[CH2]CC1CCCC1(N)C#CF + [H]	424.3
C-H	C[CH]C1CCCC1(N)C#CF + [H]	410.3
C-H	CC[C]1CCCC1(N)C#CF + [H]	403.7
C-H	CCC1[CH]CCC1(N)C#CF + [H]	407.9
C-H	CCC1C[CH]CC1(N)C#CF + [H]	405.7
C-H	CCC1CC[CH]C1(N)C#CF + [H]	415.7
N-H	CCC1CCCC1([NH])C#CF + [H]	424.4

CSC1(CC(=O)Nc2ncon2)CC1

bond	radicals formed	bond dissociation enthalpy (kJ/mol)
C-S	[CH3] + O=C(CC1([S])CC1)Nc1ncon1	296.1
C-S	C[S] + O=C(C[C]1CC1)Nc1ncon1	341.6
C-C	CS[C]1CC1 + [CH2]C(=O)Nc1ncon1	360.8
C-C	[CH2]C1(SC)CC1 + O=[C]Nc1ncon1	364.1
C-N	CSC1(C[C]=O)CC1 + [NH]c1ncon1	369.1
C-N	CSC1(CC([NH])=O)CC1 + [c]1ncon1	483.7
C-H	[CH2]SC1(CC(=O)Nc2ncon2)CC1 + [H]	395.3
C-H	CSC1([CH]C(=O)Nc2ncon2)CC1 + [H]	384.9
N-H	CSC1(CC(=O)[N]c2ncon2)CC1 + [H]	430.6
C-H	CSC1(CC(=O)Nc2n[c]on2)CC1 + [H]	496.4
C-H	CSC1(CC(=O)Nc2ncon2)[CH]C1 + [H]	455.7

CC(C)(C)Cc1nnsn1

bond	radicals formed	bond dissociation enthalpy (kJ/mol)
C-C	[CH3] + C[C](C)Cc1nnsn1	366.7
C-C	C[C](C)C + [CH2]c1nnsn1	327.9
C-C	[CH2]C(C)(C)C + [c]1nnsn1	465.7
C-H	[CH2]C(C)(C)Cc1nnsn1 + [H]	428.6
C-H	CC(C)(C)[CH]c1nnsn1 + [H]	391.3

C=C(F)C1CC1

bond	radicals formed	bond dissociation enthalpy (kJ/mol)
C-F	C=[C]C1CC1 + [F]	514.9
C-C	C=[C]F + [CH]1CC1	478.3
C-H	[CH]=C(F)C1CC1 + [H]	481.6
C-H	C=C(F)[C]1CC1 + [H]	407.5
C-H	C=C(F)C1[CH]C1 + [H]	456.0

COCCC(O)c1ccncc1

bond	radicals formed	bond dissociation enthalpy (kJ/mol)
C-O	[CH3] + [O]CCC(O)c1ccncc1	356.9
C-O	C[O] + [CH2]CC(O)c1ccncc1	367.6
C-C	[CH2]OC + [CH2]C(O)c1ccncc1	377.9
C-C	[CH2]COC + O[CH]c1ccncc1	325.4
C-O	COCC[CH]c1ccncc1 + [OH]	361.5
C-C	COCC[CH]O + [c]1ccncc1	410.0
C-H	[CH2]OCCC(O)c1ccncc1 + [H]	407.1
C-H	CO[CH]CC(O)c1ccncc1 + [H]	399.9
C-H	COC[CH]C(O)c1ccncc1 + [H]	424.3
C-H	COCC[C](O)c1ccncc1 + [H]	339.8
O-H	COCCC([O])c1ccncc1 + [H]	449.3
C-H	COCCC(O)c1[c]cncc1 + [H]	470.4
C-H	COCCC(O)c1c[c]ncc1 + [H]	448.9